Calculated positions (Å), displacements from the relaxed shape (Å), forces (kcal/mol/Å, ±0.2) and work on the way back, half of force times distance (kcal/mol), distorted molecules. Atoms in the order of the SMILES, hydrogens last

# C=C[C@@H](C=O)O/C=C/C(=C)C

23
positions, displacements, forces, work
C 1.167 3.369 1.868 0.027 0.020 0.010 -58.8 -42.2 37.5 1.0
C 0.210 2.373 2.237 -0.085 -0.017 0.008 118.7 77.0 -79.3 6.0
C -0.052 1.203 1.355 0.013 -0.002 -0.029 -88.7 58.3 29.7 1.1
C -1.541 1.347 1.009 0.008 0.033 -0.045 -7.6 -60.9 102.8 3.3
O -2.347 0.923 1.839 0.070 -0.023 0.037 7.3 19.8 -33.1 0.6
O 0.611 1.224 0.239 -0.089 0.004 0.038 92.0 5.3 -96.8 5.9
C 0.629 0.118 -0.572 0.025 0.001 0.017 -47.4 -11.8 32.6 0.3
C -0.165 -0.961 -0.392 -0.027 0.020 -0.016 13.9 7.5 11.4 0.2
C -0.157 -2.104 -1.341 -0.001 0.010 -0.044 -45.3 26.1 90.1 1.8
C -0.950 -3.114 -0.984 -0.031 0.069 0.038 -10.5 -75.3 -8.9 2.6
C 0.627 -2.036 -2.505 -0.061 0.020 0.032 68.7 -20.5 -81.6 3.6
H 1.634 3.357 0.903 -0.011 0.045 -0.002 1.5 -3.5 -5.7 0.1
H 1.447 4.207 2.543 0.102 0.026 0.028 -10.8 -19.9 -10.7 1.0
H -0.156 2.391 3.182 0.060 -0.038 -0.001 -31.9 -2.5 56.6 0.9
H 0.055 0.362 1.921 -0.043 0.082 -0.024 7.0 -60.7 34.3 3.1
H -1.801 1.766 0.100 -0.036 -0.040 0.011 -14.3 26.4 -48.1 0.5
H 1.214 0.214 -1.430 -0.016 -0.016 0.031 22.6 12.7 -22.3 0.6
H -0.752 -1.016 0.548 0.010 0.057 0.046 5.7 -6.3 -22.7 0.7
H -1.483 -3.247 -0.009 0.044 -0.027 0.120 12.0 17.0 -24.0 1.4
H -0.983 -4.077 -1.616 -0.035 -0.042 0.069 0.8 38.7 19.2 0.2
H 0.366 -1.220 -3.194 -0.019 0.006 -0.018 -3.7 -3.7 5.6 0.0
H 1.748 -1.894 -2.332 0.008 0.020 -0.041 -32.2 -4.0 3.3 0.2
H 0.550 -3.001 -3.080 -0.042 -0.024 0.026 0.8 22.5 9.8 0.2

Sum of the work: 35.4 kcal/mol. Energy above the relaxed shape: 34.6 kcal/mol

# CCC(=O)C(=O)O

13
positions, displacements, forces, work
C 0.203 -0.736 -1.772 0.005 -0.011 0.039 -10.2 59.0 -49.3 1.3
C 0.508 0.229 -0.640 -0.007 0.012 0.027 19.9 -21.9 -13.0 0.4
C -0.348 -0.041 0.554 -0.041 0.008 0.003 48.9 33.8 2.5 0.9
O -1.150 -0.910 0.659 -0.001 0.005 0.006 -32.6 -30.3 1.9 0.1
C -0.056 0.858 1.774 0.006 0.002 0.002 -27.2 -8.3 11.3 0.1
O 0.736 1.746 1.764 -0.006 0.001 -0.009 8.9 6.6 1.5 0.0
O -0.846 0.543 2.826 -0.013 0.001 0.016 5.2 -6.4 -15.8 0.2
H -0.856 -0.633 -2.072 -0.010 0.010 0.032 10.6 -4.3 3.1 0.0
H 0.379 -1.716 -1.508 0.000 0.043 0.018 8.2 -48.6 14.1 0.9
H 0.815 -0.497 -2.703 -0.002 -0.006 -0.029 -15.3 -5.7 29.8 0.4
H 0.403 1.250 -0.952 0.045 -0.015 -0.016 -5.0 14.4 -0.6 0.2
H 1.588 0.138 -0.390 0.025 -0.028 -0.026 -16.5 2.4 8.0 0.3
H -1.381 -0.219 2.510 -0.001 -0.011 -0.015 5.2 9.3 6.5 0.1

Sum of the work: 4.9 kcal/mol. Energy above the relaxed shape: 4.8 kcal/mol

# OCC/C=C\OCCl

17
positions, displacements, forces, work
O -1.017 -0.954 1.665 0.000 0.000 0.000 -0.9 -1.0 -0.4 0.0
C -1.865 -1.129 0.548 0.000 0.000 0.000 0.3 1.3 1.2 0.0
C -1.131 -0.933 -0.775 0.000 0.000 0.000 9.7 -32.9 7.0 0.0
C -0.641 0.423 -0.921 0.076 -0.072 0.028 -118.2 71.7 -38.0 7.6
C 0.508 0.970 -0.746 0.000 0.000 0.000 57.6 3.8 12.4 0.0
O 1.560 0.142 -0.435 0.000 0.000 0.000 17.1 2.7 3.8 0.0
C 2.576 0.761 0.265 0.000 0.000 0.000 0.3 -2.9 -1.4 0.0
Cl 2.082 1.164 1.948 0.000 0.000 0.000 -0.2 0.1 0.6 0.0
H -0.546 -0.123 1.562 0.000 0.000 0.000 0.5 0.8 0.1 0.0
H -2.723 -0.449 0.600 0.000 0.000 0.000 0.1 0.3 -0.1 0.0
H -2.241 -2.148 0.615 0.000 0.000 0.000 -0.1 -0.4 -0.3 0.0
H -0.260 -1.587 -0.793 0.000 0.000 0.000 -2.8 -8.4 1.4 0.0
H -1.793 -1.224 -1.591 0.000 0.000 0.000 1.0 3.6 -0.7 0.0
H -1.471 1.221 -1.224 0.000 0.000 0.000 40.0 -38.9 14.9 0.0
H 0.759 2.021 -0.838 0.000 0.000 0.000 -4.3 -0.9 -1.1 0.0
H 2.876 1.703 -0.190 0.000 0.000 0.000 0.1 0.4 0.1 0.0
H 3.402 0.066 0.336 0.000 0.000 0.000 0.0 0.5 0.4 0.0

Sum of the work: 7.6 kcal/mol. Energy above the relaxed shape: 8.0 kcal/mol

# NC(=O)[C@@H]1C[C@H]1Cl

13
positions, displacements, forces, work
N 2.035 0.937 -0.040 -0.049 0.076 -0.006 157.9 -254.5 147.6 14.0
C 1.213 -0.076 0.348 0.093 -0.036 0.064 -194.3 453.6 -210.6 23.9
O 1.429 -1.046 0.675 0.069 0.032 -0.200 124.6 -450.3 176.4 20.5
C -0.397 0.251 -0.123 -0.135 -0.074 0.014 361.8 412.6 14.8 39.6
C -1.387 -0.150 0.692 0.009 0.027 -0.041 -113.7 38.7 173.9 3.6
C -1.030 -0.693 -0.519 0.101 0.127 0.056 -224.2 -348.3 -183.4 38.6
Cl -2.241 -0.457 -1.787 -0.004 0.094 0.116 -11.2 4.7 -19.0 0.9
H 3.100 0.530 0.093 0.063 -0.094 -0.076 -79.2 47.3 -15.5 4.1
H 1.913 1.680 -0.464 0.027 0.016 0.132 -47.5 200.0 -114.9 6.6
H -0.412 1.348 -0.735 0.000 0.084 -0.086 -2.8 -70.9 39.1 4.7
H -2.252 0.510 0.829 0.011 0.051 0.020 4.8 -13.2 -9.3 0.4
H -1.019 -0.492 1.647 0.088 0.242 0.036 -6.0 -21.3 0.6 2.8
H -0.889 -1.763 -0.564 -0.209 0.037 0.024 29.9 1.6 0.3 3.1

Sum of the work: 162.8 kcal/mol. Energy above the relaxed shape: 146.6 kcal/mol